Distorted molecules: calculated positions (Å) and forces (eV/Å, ±0.009); atoms in the order of the SMILES, hydrogens last

C=C(C)/C=C/[C@H](C=O)[C@@H]1CO1

Energy above the relaxed shape: 10.771 eV

| atom | x (Å) | y (Å) | z (Å) | Fx (eV/Å) | Fy (eV/Å) | Fz (eV/Å) |
| --- | --- | --- | --- | --- | --- | --- |
| C1 | -2.834 | -1.956 | -0.682 | -0.194 | -1.090 | 1.622 |
| C2 | -1.540 | -1.841 | -0.051 | -7.511 | 4.834 | -6.545 |
| C3 | -1.233 | -2.386 | 1.154 | 4.832 | -3.863 | -1.469 |
| C4 | -1.023 | -0.654 | -0.577 | 9.166 | 1.218 | 4.569 |
| C5 | 0.283 | -0.157 | -0.087 | -1.435 | -3.283 | 0.513 |
| C6 | 1.399 | 0.892 | -0.682 | -6.070 | -1.322 | 0.884 |
| C7 | 2.480 | -0.003 | -1.248 | 5.649 | 8.571 | 15.019 |
| O8 | 3.664 | 0.269 | -0.479 | -5.518 | -2.727 | -4.402 |
| C9 | 1.550 | 1.971 | 0.567 | -5.297 | 5.138 | -17.793 |
| C10 | 0.733 | 3.068 | 0.560 | -7.935 | 3.213 | 4.249 |
| O11 | 1.871 | 3.140 | -0.104 | 4.034 | 2.872 | -0.457 |
| H12 | -3.547 | -2.725 | -0.208 | 0.944 | 1.111 | -1.084 |
| H13 | -3.308 | -1.227 | -1.475 | 1.536 | -1.714 | 1.556 |
| H14 | -1.121 | -1.835 | 1.961 | 0.481 | 3.037 | 3.452 |
| H15 | -0.258 | -2.912 | 0.926 | -0.621 | 0.082 | 1.052 |
| H16 | -1.936 | -3.071 | 1.266 | -2.839 | -3.485 | 1.371 |
| H17 | -1.137 | -0.050 | -1.330 | -2.736 | 2.235 | -4.759 |
| H18 | 0.593 | -0.895 | 0.753 | 0.421 | 1.756 | -1.115 |
| H19 | 0.721 | 1.412 | -1.460 | 1.549 | -0.600 | 0.604 |
| H20 | 2.511 | -0.251 | -2.124 | 0.407 | -3.733 | -9.418 |
| H21 | 1.785 | 1.444 | 1.158 | 7.666 | -10.488 | 15.343 |
| H22 | 0.450 | 3.690 | 1.560 | 2.156 | -1.141 | -1.525 |
| H23 | -0.340 | 3.147 | 0.233 | 1.316 | -0.619 | -1.670 |

COC[SiH2]Cc1ccc(C)cc1

Energy above the relaxed shape: 1.479 eV

| atom | x (Å) | y (Å) | z (Å) | Fx (eV/Å) | Fy (eV/Å) | Fz (eV/Å) |
| --- | --- | --- | --- | --- | --- | --- |
| C1 | 1.824 | 0.312 | -3.223 | 2.873 | 2.658 | 0.508 |
| O2 | 0.610 | 0.705 | -2.745 | -1.980 | 0.258 | -0.070 |
| C3 | 0.646 | 1.700 | -1.754 | 1.180 | 1.822 | -0.456 |
| Si4 | -1.073 | 2.218 | -1.193 | -0.825 | -2.305 | -2.078 |
| C5 | -2.005 | 0.576 | -0.731 | 0.123 | 1.968 | -1.618 |
| C6 | -1.267 | -0.111 | 0.308 | -0.136 | -0.110 | -1.572 |
| C7 | -0.336 | -1.075 | -0.056 | 1.533 | -2.532 | 2.827 |
| C8 | 0.347 | -1.866 | 1.006 | -1.158 | 2.666 | -2.268 |
| C9 | 0.154 | -1.478 | 2.374 | -0.653 | -0.331 | -3.994 |
| C10 | 0.936 | -2.168 | 3.350 | 3.307 | -0.806 | 1.465 |
| C11 | -0.794 | -0.498 | 2.615 | -0.707 | 1.702 | 0.533 |
| C12 | -1.498 | 0.248 | 1.580 | 1.456 | -2.195 | 4.704 |
| H13 | 2.409 | -0.048 | -2.392 | 0.628 | -0.210 | 0.446 |
| H14 | 1.756 | -0.483 | -3.895 | -0.518 | -0.938 | -1.322 |
| H15 | 2.467 | 1.215 | -3.677 | -1.434 | -1.742 | 0.640 |
| H16 | 1.210 | 2.636 | -2.150 | -0.770 | -1.221 | 0.440 |
| H17 | 1.224 | 1.400 | -0.877 | 0.160 | -0.334 | 0.077 |
| H18 | -1.798 | 2.833 | -2.336 | 0.096 | 0.063 | 0.122 |
| H19 | -0.989 | 3.139 | -0.155 | 0.182 | 1.113 | 1.505 |
| H20 | -2.094 | -0.007 | -1.633 | 0.160 | -0.166 | -0.444 |
| H21 | -3.009 | 0.850 | -0.472 | -0.557 | 0.074 | 0.479 |
| H22 | -0.184 | -1.336 | -1.098 | -0.030 | 0.121 | 0.151 |
| H23 | 1.075 | -2.613 | 0.631 | -0.543 | 0.398 | 0.784 |
| H24 | 0.417 | -2.174 | 4.258 | -0.645 | -0.148 | 1.641 |
| H25 | 1.206 | -3.235 | 3.120 | -0.377 | 1.109 | -0.110 |
| H26 | 1.935 | -1.626 | 3.574 | -1.466 | -0.803 | -0.452 |
| H27 | -0.988 | -0.188 | 3.678 | 0.203 | -0.439 | -1.090 |
| H28 | -2.237 | 0.908 | 2.014 | -0.104 | 0.330 | -0.847 |

O=C1C[C@H](Br)CCN1[N+](=O)[O-]

Energy above the relaxed shape: 0.427 eV

| atom | x (Å) | y (Å) | z (Å) | Fx (eV/Å) | Fy (eV/Å) | Fz (eV/Å) |
| --- | --- | --- | --- | --- | --- | --- |
| O1 | 1.981 | -1.225 | -1.170 | -1.744 | 1.716 | 1.753 |
| C2 | 1.153 | -0.709 | -0.413 | 0.520 | -1.229 | -1.252 |
| C3 | 0.339 | -1.551 | 0.564 | 0.728 | 0.110 | 0.524 |
| C4 | -1.098 | -1.157 | 0.715 | -0.036 | 1.859 | -1.647 |
| Br5 | -2.065 | -1.691 | -0.940 | 0.121 | 0.105 | 0.249 |
| C6 | -1.202 | 0.405 | 0.876 | -1.829 | -2.498 | 1.408 |
| C7 | -0.547 | 1.125 | -0.190 | 0.586 | 2.484 | -0.681 |
| N8 | 0.815 | 0.688 | -0.300 | 2.434 | -0.703 | -1.095 |
| N9 | 1.619 | 1.524 | -1.183 | 1.796 | -0.724 | 0.353 |
| O10 | 1.010 | 2.315 | -1.879 | 0.526 | -0.290 | 0.346 |
| O11 | 2.855 | 1.332 | -1.103 | -2.751 | 0.677 | -0.265 |
| H12 | 0.821 | -1.411 | 1.544 | -0.047 | 0.011 | -0.118 |
| H13 | 0.456 | -2.593 | 0.309 | 0.057 | -0.147 | -0.228 |
| H14 | -1.605 | -1.704 | 1.462 | -0.412 | -0.370 | 0.904 |
| H15 | -2.260 | 0.695 | 0.947 | 0.356 | -0.098 | -0.073 |
| H16 | -0.746 | 0.608 | 1.828 | 0.287 | 0.273 | 0.513 |
| H17 | -1.049 | 1.059 | -1.133 | -0.415 | -0.237 | -0.573 |
| H18 | -0.491 | 2.220 | 0.047 | -0.176 | -0.938 | -0.118 |

CC(=O)[C@H]1C[C@H]1/C=C/O

Energy above the relaxed shape: 10.190 eV

| atom | x (Å) | y (Å) | z (Å) | Fx (eV/Å) | Fy (eV/Å) | Fz (eV/Å) |
| --- | --- | --- | --- | --- | --- | --- |
| C1 | -2.289 | 0.635 | -1.485 | 4.561 | 3.769 | -3.943 |
| C2 | -1.405 | 0.417 | -0.304 | -15.717 | -11.897 | -0.871 |
| O3 | -1.875 | -0.599 | 0.447 | 2.082 | 3.402 | -2.082 |
| C4 | -0.403 | 1.038 | -0.023 | 15.138 | 13.962 | 2.922 |
| C5 | 0.124 | 1.257 | 1.520 | 10.071 | 8.797 | -16.525 |
| C6 | 0.967 | 0.480 | 0.488 | 3.051 | 2.332 | -0.889 |
| C7 | 1.083 | -0.929 | 0.266 | -16.282 | 5.380 | 6.752 |
| C8 | 1.964 | -1.668 | 0.184 | 15.657 | -9.722 | -4.467 |
| O9 | 2.292 | -3.085 | 0.072 | -5.926 | 2.196 | 2.582 |
| H10 | -1.635 | 0.516 | -2.473 | -0.500 | -0.489 | 1.792 |
| H11 | -2.496 | 1.683 | -1.856 | -0.152 | -0.485 | 1.544 |
| H12 | -3.076 | 0.059 | -1.721 | -2.732 | -2.267 | 0.423 |
| H13 | -0.116 | 2.197 | -0.700 | -1.263 | -3.724 | 1.919 |
| H14 | 0.599 | 2.149 | 1.862 | -0.193 | 0.735 | -0.502 |
| H15 | -0.236 | 0.797 | 2.091 | -9.881 | -11.842 | 14.395 |
| H16 | 2.149 | 0.943 | 0.232 | -3.871 | -0.488 | 0.202 |
| H17 | 0.173 | -1.450 | 0.854 | 0.829 | 0.852 | -1.753 |
| H18 | 2.823 | -1.273 | -0.226 | 2.596 | 1.258 | -0.459 |
| H19 | 1.329 | -3.231 | 0.457 | 2.531 | -1.770 | -1.041 |

C=C/C=C(/N)C(=O)c1ccccc1

Energy above the relaxed shape: 4.854 eV

| atom | x (Å) | y (Å) | z (Å) | Fx (eV/Å) | Fy (eV/Å) | Fz (eV/Å) |
| --- | --- | --- | --- | --- | --- | --- |
| C1 | -2.288 | 0.749 | -2.204 | -9.248 | 5.215 | -5.458 |
| C2 | -1.275 | 0.490 | -1.574 | 9.761 | -2.605 | 1.625 |
| C3 | 0.079 | 0.939 | -2.077 | 1.154 | -0.899 | 3.599 |
| C4 | 1.338 | 0.687 | -1.495 | -4.322 | -2.449 | 0.919 |
| N5 | 2.448 | 1.284 | -1.942 | 4.227 | -2.822 | 3.050 |
| C6 | 1.647 | -0.514 | -0.401 | -9.928 | 8.279 | 0.740 |
| O7 | 2.582 | -1.102 | -0.430 | 9.377 | -5.860 | -1.176 |
| C8 | 0.709 | -0.608 | 0.824 | -0.950 | 6.996 | -3.454 |
| C9 | -0.152 | 0.584 | 1.255 | 2.386 | -2.719 | -0.591 |
| C10 | -0.891 | 0.461 | 2.348 | -1.376 | -1.386 | 3.649 |
| C11 | -0.850 | -0.843 | 3.080 | -3.335 | -0.747 | 1.875 |
| C12 | -0.312 | -2.000 | 2.591 | 2.790 | 6.083 | -4.434 |
| C13 | 0.632 | -1.745 | 1.363 | -3.979 | -5.162 | 6.139 |
| H14 | -2.422 | 1.750 | -3.004 | 0.632 | -3.158 | 2.284 |
| H15 | -3.246 | 0.302 | -1.906 | 0.311 | 0.200 | -0.485 |
| H16 | -1.203 | -0.430 | -1.034 | -0.345 | -0.130 | 0.967 |
| H17 | 0.068 | 1.726 | -2.765 | -0.112 | 1.058 | -1.240 |
| H18 | 3.230 | 0.526 | -1.917 | -1.362 | 1.976 | 0.010 |
| H19 | 2.321 | 1.525 | -2.836 | -0.203 | 1.574 | -4.143 |
| H20 | -0.058 | 1.512 | 0.797 | 0.184 | 1.211 | -1.127 |
| H21 | -1.512 | 1.274 | 2.857 | 1.080 | -1.096 | -1.155 |
| H22 | -1.581 | -1.072 | 4.056 | 2.002 | 1.294 | -2.491 |
| H23 | -0.257 | -2.865 | 3.071 | -0.138 | -3.542 | 1.880 |
| H24 | 1.057 | -2.627 | 1.038 | 1.392 | -1.314 | -0.983 |

C=NC(=O)Cc1ccc(N)cc1

Energy above the relaxed shape: 1.982 eV

| atom | x (Å) | y (Å) | z (Å) | Fx (eV/Å) | Fy (eV/Å) | Fz (eV/Å) |
| --- | --- | --- | --- | --- | --- | --- |
| C1 | -1.574 | -1.756 | 1.783 | -0.909 | 5.535 | 5.707 |
| N2 | -1.524 | -2.538 | 0.907 | 1.573 | -5.574 | -7.114 |
| C3 | -1.680 | -2.156 | -0.478 | -1.824 | 0.721 | 3.094 |
| O4 | -2.810 | -1.979 | -0.854 | -0.170 | -0.214 | -1.061 |
| C5 | -0.455 | -1.824 | -1.204 | 0.701 | -0.185 | -1.261 |
| C6 | 0.145 | -0.535 | -0.771 | -0.243 | 4.232 | 1.314 |
| C7 | -0.601 | 0.767 | -1.049 | 3.142 | -4.845 | 0.671 |
| C8 | -0.044 | 1.921 | -0.562 | -1.036 | -1.460 | -1.249 |
| C9 | 1.108 | 1.928 | 0.124 | 3.649 | 2.493 | 3.750 |
| N10 | 1.605 | 3.244 | 0.689 | -3.483 | -6.012 | -0.211 |
| C11 | 1.821 | 0.756 | 0.537 | -2.193 | 1.453 | -1.769 |
| C12 | 1.341 | -0.422 | 0.079 | -2.431 | -3.598 | -1.835 |
| H13 | -1.878 | -0.700 | 1.647 | 0.360 | -0.188 | 0.065 |
| H14 | -1.397 | -2.079 | 2.804 | -0.098 | 0.045 | 0.214 |
| H15 | -0.709 | -1.816 | -2.261 | -0.064 | 0.197 | -0.112 |
| H16 | 0.253 | -2.608 | -1.085 | 0.721 | -0.758 | 0.257 |
| H17 | -1.397 | 0.680 | -1.751 | -0.731 | 0.383 | -0.096 |
| H18 | -0.514 | 2.775 | -0.886 | -0.773 | 2.265 | -0.225 |
| H19 | 1.256 | 4.001 | 0.256 | -0.858 | 3.015 | -1.710 |
| H20 | 2.512 | 3.177 | 0.926 | 3.539 | 0.374 | 0.694 |
| H21 | 2.694 | 0.724 | 1.093 | 1.443 | 0.579 | 1.083 |
| H22 | 1.802 | -1.430 | 0.332 | -0.317 | 1.540 | -0.206 |